Reaction enthalpies from bond strengths (calculated, gas phase, 298.15 K, bond dissociation enthalpies in kJ/mol, ±2 kJ/mol)

NCC(=O)OCF + S (hydrogen sulfide) → NS + CC(=O)OCF
Broken: N-C in NCC(=O)OCF 345, S-H in S (hydrogen sulfide) 380
Formed: N-S in NS 279, C-H in CC(=O)OCF 412
ΔH = 725 - 691 = 34 kJ/mol

NCC(=O)OCS + CCl (chloromethane) → CC(N)C(=O)OCS + Cl (hydrogen chloride)
Broken: C-H in NCC(=O)OCS 336, C-Cl in CCl (chloromethane) 350
Formed: C-C in CC(N)C(=O)OCS 295, H-Cl in Cl (hydrogen chloride) 431
ΔH = 686 - 726 = -40 kJ/mol

NCCC(=O)OCC=O + O (water) → NCCC(=O)OCC(=O)O + [H][H] (hydrogen)
Broken: C-H in NCCC(=O)OCC=O 377, O-H in O (water) 496
Formed: C-O in NCCC(=O)OCC(=O)O 464, H-H in [H][H] (hydrogen) 435
ΔH = 873 - 899 = -26 kJ/mol

NCCC(=O)OCCO + OO (hydrogen peroxide) → NCCO (ethanolamine) + O=C(O)OCCO
Broken: C-C in NCCC(=O)OCCO 399, O-O in OO (hydrogen peroxide) 210
Formed: C-O in NCCO (ethanolamine) 405, C-O in O=C(O)OCCO 469
ΔH = 609 - 874 = -265 kJ/mol

NCCC(=O)OCCl + O (water) → O=C(CCO)OCCl + N (ammonia)
Broken: C-N in NCCC(=O)OCCl 364, O-H in O (water) 496
Formed: C-O in O=C(CCO)OCCl 402, N-H in N (ammonia) 449
ΔH = 860 - 851 = 9 kJ/mol

NCCC(=O)OCN + [H][H] (hydrogen) → CN (methylamine) + CC(=O)OCN
Broken: C-C in NCCC(=O)OCN 339, H-H in [H][H] (hydrogen) 435
Formed: C-H in CN (methylamine) 388, C-H in CC(=O)OCN 412
ΔH = 774 - 800 = -26 kJ/mol

NCCC(=O)OCS + ClCl (chlorine) → NCl + O=C(CCCl)OCS
Broken: N-C in NCCC(=O)OCS 364, Cl-Cl in ClCl (chlorine) 242
Formed: N-Cl in NCl 256, C-Cl in O=C(CCCl)OCS 352
ΔH = 606 - 608 = -2 kJ/mol

NCCOC(=O)CC=O + OO (hydrogen peroxide) → O (water) + NCCOC(=O)CC(=O)O
Broken: H-C in NCCOC(=O)CC=O 376, O-O in OO (hydrogen peroxide) 210
Formed: H-O in O (water) 496, C-O in NCCOC(=O)CC(=O)O 462
ΔH = 586 - 958 = -372 kJ/mol